# Calculated effects of one substituent (isolated molecules, 298.15 K, from a machine-learned potential, ±0.5 kcal/mol)

## Bond dissociation enthalpy

{"substituent": "trimethylsilyl", "molecule": "C[Si](C)(C)NC(C(=O)O)C(F)F", "product": "C[Si](C)(C)N[C](C(=O)O)C(F)F + [H]", "bond_dissociation_enthalpy_kcal_per_mol": 78.9}
{"substituent": "isopropyl", "molecule": "CC(C)NC(C(=O)O)C(F)F", "product": "CC(C)N[C](C(=O)O)C(F)F + [H]", "bond_dissociation_enthalpy_kcal_per_mol": 79.5}
{"substituent": "H", "molecule": "NC(C(=O)O)C(F)F", "product": "N[C](C(=O)O)C(F)F + [H]", "bond_dissociation_enthalpy_kcal_per_mol": 81.3}
{"substituent": "cyclopropyl", "molecule": "O=C(O)C(NC1CC1)C(F)F", "product": "O=C(O)[C](NC1CC1)C(F)F + [H]", "bond_dissociation_enthalpy_kcal_per_mol": 81.6}
{"substituent": "dimethylamino", "molecule": "CN(C)NC(C(=O)O)C(F)F", "product": "CN(C)N[C](C(=O)O)C(F)F + [H]", "bond_dissociation_enthalpy_kcal_per_mol": 82.1}
{"substituent": "dimethylphosphino", "molecule": "CP(C)NC(C(=O)O)C(F)F", "product": "CP(C)N[C](C(=O)O)C(F)F + [H]", "bond_dissociation_enthalpy_kcal_per_mol": 82.8}
{"substituent": "dihydroxyboryl", "molecule": "O=C(O)C(NB(O)O)C(F)F", "product": "O=C(O)[C](NB(O)O)C(F)F + [H]", "bond_dissociation_enthalpy_kcal_per_mol": 85.8}
{"substituent": "fluoro", "molecule": "O=C(O)C(NF)C(F)F", "product": "O=C(O)[C](NF)C(F)F + [H]", "bond_dissociation_enthalpy_kcal_per_mol": 88.1}

{"substituent": "amino", "molecule": "NN1CCN(c2ccccc2)CC1", "product": "NN1[CH]CN(c2ccccc2)CC1 + [H]", "bond_dissociation_enthalpy_kcal_per_mol": 87.6}
{"substituent": "phenyl", "molecule": "c1ccc(N2CCN(c3ccccc3)CC2)cc1", "product": "[CH]1CN(c2ccccc2)CCN1c1ccccc1 + [H]", "bond_dissociation_enthalpy_kcal_per_mol": 89.3}
{"substituent": "carboxy", "molecule": "O=C(O)N1CCN(c2ccccc2)CC1", "product": "O=C(O)N1[CH]CN(c2ccccc2)CC1 + [H]", "bond_dissociation_enthalpy_kcal_per_mol": 92.6}
{"substituent": "aminomethyl", "molecule": "NCN1CCN(c2ccccc2)CC1", "product": "NCN1[CH]CN(c2ccccc2)CC1 + [H]", "bond_dissociation_enthalpy_kcal_per_mol": 92.8}
{"substituent": "H", "molecule": "c1ccc(N2CCNCC2)cc1", "product": "[CH]1CN(c2ccccc2)CCN1 + [H]", "bond_dissociation_enthalpy_kcal_per_mol": 93.0}
{"substituent": "dimethylamino", "molecule": "CN(C)N1CCN(c2ccccc2)CC1", "product": "CN(C)N1[CH]CN(c2ccccc2)CC1 + [H]", "bond_dissociation_enthalpy_kcal_per_mol": 93.3}
{"substituent": "tert-butyl", "molecule": "CC(C)(C)N1CCN(c2ccccc2)CC1", "product": "CC(C)(C)N1[CH]CN(c2ccccc2)CC1 + [H]", "bond_dissociation_enthalpy_kcal_per_mol": 94.6}
{"substituent": "methoxycarbonyl", "molecule": "COC(=O)N1CCN(c2ccccc2)CC1", "product": "COC(=O)N1[CH]CN(c2ccccc2)CC1 + [H]", "bond_dissociation_enthalpy_kcal_per_mol": 94.7}
{"substituent": "acetamido", "molecule": "CC(=O)NN1CCN(c2ccccc2)CC1", "product": "CC(=O)NN1[CH]CN(c2ccccc2)CC1 + [H]", "bond_dissociation_enthalpy_kcal_per_mol": 95.2}
{"substituent": "hydroxy", "molecule": "ON1CCN(c2ccccc2)CC1", "product": "ON1[CH]CN(c2ccccc2)CC1 + [H]", "bond_dissociation_enthalpy_kcal_per_mol": 95.2}
{"substituent": "trifluoromethyl", "molecule": "FC(F)(F)N1CCN(c2ccccc2)CC1", "product": "FC(F)(F)N1[CH]CN(c2ccccc2)CC1 + [H]", "bond_dissociation_enthalpy_kcal_per_mol": 96.5}
{"substituent": "ethynyl", "molecule": "C#CN1CCN(c2ccccc2)CC1", "product": "C#CN1[CH]CN(c2ccccc2)CC1 + [H]", "bond_dissociation_enthalpy_kcal_per_mol": 96.8}

## Proton affinity

{"substituent": "nitro", "molecule": "CCNC(=O)C[N+](=O)[O-]", "product": "CCNC(=[OH+])C[N+](=O)[O-]", "proton_affinity_kcal_per_mol": 204.3}
{"substituent": "chloro", "molecule": "CCNC(=O)CCl", "product": "CCNC(=[OH+])CCl", "proton_affinity_kcal_per_mol": 208.0}
{"substituent": "ethynyl", "molecule": "C#CCC(=O)NCC", "product": "C#CCC(=[OH+])NCC", "proton_affinity_kcal_per_mol": 212.9}
{"substituent": "methoxy", "molecule": "CCNC(=O)COC", "product": "CCNC(=[OH+])COC", "proton_affinity_kcal_per_mol": 216.6}
{"substituent": "methylthio", "molecule": "CCNC(=O)CSC", "product": "CCNC(=[OH+])CSC", "proton_affinity_kcal_per_mol": 216.9}
{"substituent": "vinyl", "molecule": "C=CCC(=O)NCC", "product": "C=CCC(=[OH+])NCC", "proton_affinity_kcal_per_mol": 218.6}
{"substituent": "phenyl", "molecule": "CCNC(=O)Cc1ccccc1", "product": "CCNC(=[OH+])Cc1ccccc1", "proton_affinity_kcal_per_mol": 219.7}
{"substituent": "benzyl", "molecule": "CCNC(=O)CCc1ccccc1", "product": "CCNC(=[OH+])CCc1ccccc1", "proton_affinity_kcal_per_mol": 221.4}
{"substituent": "hydroxymethyl", "molecule": "CCNC(=O)CCO", "product": "CCNC(=[OH+])CCO", "proton_affinity_kcal_per_mol": 221.9}
{"substituent": "acetamido", "molecule": "CCNC(=O)CNC(C)=O", "product": "CCNC(=[OH+])CNC(C)=O", "proton_affinity_kcal_per_mol": 223.9}
{"substituent": "dimethylphosphoryl", "molecule": "CCNC(=O)CP(C)(C)=O", "product": "CCNC(=[OH+])CP(C)(C)=O", "proton_affinity_kcal_per_mol": 225.3}
{"substituent": "aminomethyl", "molecule": "CCNC(=O)CCN", "product": "CCNC(=[OH+])CCN", "proton_affinity_kcal_per_mol": 230.8}